Geometry (calculated, isolated molecules, Å, at the energy minimum)

30
C9H17FN2O
H 4.83 -0.83 1.57
H -0.59 -1.30 1.25
H -0.43 -1.17 -1.34
H -0.63 0.41 -2.11
C 1.85 -0.54 0.12
H 1.53 -0.55 2.24
C -0.37 -0.23 1.27
N 3.90 -1.14 1.33
H -2.75 -0.63 0.35
H 3.82 -0.54 -0.73
H -0.78 1.50 0.06
H -4.86 -0.26 -0.19
H 3.98 -2.11 1.04
O -2.77 2.00 -1.37
H 1.78 -0.27 -2.02
H -4.95 0.46 -1.81
C -0.93 0.42 0.01
C -4.64 0.63 -0.78
C 1.13 -0.06 1.36
H 1.66 -1.62 0.05
C -3.19 1.02 -0.77
H -0.84 0.20 2.15
H 1.49 1.20 -1.09
F 1.39 1.31 1.52
C 3.36 -0.33 0.24
C 1.28 0.13 -1.13
H 3.54 0.72 0.47
H -5.22 1.47 -0.40
C -0.22 -0.10 -1.24
N -2.37 0.21 -0.05
SMILES: CC(=O)N[C@@H]1CC[C@@H](CN)[C@@H](F)C1